Calculated positions (bohr) and forces (hartree/bohr, ±0.00018), distorted molecules. Atoms in the order of the SMILES, hydrogens last

## CC(=O)O[C@H]1C=C[C@H](C(N)=O)C=C1

Energy above the relaxed shape: 0.0103 hartree

Positions:
C1 -1.009 0.131 -8.007
C2 -1.496 -0.897 -5.414
O3 -2.348 -2.957 -4.946
O4 -0.834 0.793 -3.629
C5 -1.231 -0.006 -1.030
C6 0.881 -1.703 -0.231
C7 2.351 -1.226 1.760
C8 2.035 1.027 3.437
C9 1.394 0.379 6.189
N10 0.243 -1.881 6.559
O11 1.863 1.843 7.891
C12 0.024 2.955 2.586
C13 -1.413 2.353 0.501
H14 -1.655 -1.217 -9.407
H15 -1.979 1.929 -8.238
H16 1.005 0.477 -8.236
H17 -3.014 -1.041 -1.003
H18 1.186 -3.366 -1.381
H19 3.863 -2.525 2.227
H20 3.823 2.048 3.575
H21 -0.289 -2.956 5.093
H22 -0.404 -2.273 8.297
H23 -0.193 4.540 3.575
H24 -2.822 3.710 -0.087

Forces:
C1 0.0002 0.0005 0.0000
C2 -0.0003 -0.0009 0.0003
O3 0.0001 0.0005 0.0000
O4 0.0001 0.0008 0.0004
C5 0.0034 0.0009 0.0034
C6 0.0005 -0.0009 -0.0006
C7 -0.0046 0.0046 -0.0018
C8 -0.0072 0.0171 0.0061
C9 0.0015 -0.0016 -0.0012
N10 0.0001 0.0004 -0.0003
O11 -0.0003 0.0007 0.0011
C12 0.0015 -0.1057 -0.0804
C13 0.0152 0.0228 0.0352
H14 -0.0001 0.0000 0.0000
H15 0.0001 -0.0002 -0.0001
H16 -0.0001 0.0000 0.0001
H17 -0.0003 0.0002 0.0003
H18 -0.0001 0.0000 0.0001
H19 0.0000 0.0007 0.0007
H20 0.0015 -0.0012 0.0005
H21 0.0000 0.0001 0.0000
H22 -0.0003 -0.0002 0.0005
H23 -0.0088 0.0620 0.0384
H24 -0.0020 -0.0005 -0.0028

## COC/C=C(\O)CC1CCC1

Energy above the relaxed shape: 0.1602 hartree

Positions:
C1 3.628 -3.300 3.785
O2 2.907 -1.109 5.065
C3 0.386 -1.105 5.658
C4 -1.192 -0.319 3.692
C5 -0.261 1.522 1.907
O6 1.777 2.518 2.155
C7 -1.818 2.447 -0.136
C8 -0.649 1.584 -2.793
C9 -0.809 -1.140 -3.370
C10 -1.108 -0.066 -6.100
C11 -1.885 2.368 -5.157
H12 3.063 -5.178 4.377
H13 2.510 -3.179 2.010
H14 5.632 -3.194 3.502
H15 0.259 0.035 7.483
H16 -0.223 -2.870 6.428
H17 -2.885 -1.186 2.975
H18 3.086 1.655 3.420
H19 -3.521 1.885 -0.360
H20 -1.634 4.706 -0.245
H21 1.325 2.316 -2.833
H22 0.673 -2.511 -3.133
H23 -2.330 -1.973 -2.543
H24 -2.555 -1.506 -7.399
H25 0.439 0.034 -7.418
H26 -4.231 2.167 -4.873
H27 -1.352 4.241 -6.345

Forces:
C1 -0.0162 0.0048 -0.0508
O2 0.0436 -0.0133 0.0254
C3 -0.0123 0.0021 0.0875
C4 -0.0149 0.0671 -0.1111
C5 -0.1513 -0.1170 0.0702
O6 0.1874 0.0677 0.0316
C7 0.1277 0.0903 -0.0598
C8 0.0449 0.0588 0.0854
C9 0.0491 0.0072 -0.0526
C10 -0.0474 -0.1159 -0.0790
C11 -0.0925 0.0620 -0.0246
H12 -0.0011 0.0022 0.0288
H13 0.0180 -0.0036 -0.0056
H14 0.0068 -0.0021 -0.0052
H15 0.0005 0.0014 -0.0228
H16 0.0001 -0.0234 0.0001
H17 -0.0051 -0.0074 0.0128
H18 -0.0526 0.0134 -0.0342
H19 -0.1216 -0.0365 0.0070
H20 -0.0103 -0.0484 0.0081
H21 -0.0084 -0.0094 0.0008
H22 0.0169 0.0054 0.0065
H23 -0.0564 -0.0203 0.0122
H24 0.0300 0.0473 0.0312
H25 0.0201 -0.0051 0.0101
H26 0.0591 0.0176 -0.0066
H27 -0.0142 -0.0448 0.0347

## C=C[C@@H](CCl)S/C=C/c1ccc(N)cc1

Energy above the relaxed shape: 0.0240 hartree

Positions:
C1 -6.626 -1.084 1.867
C2 -5.441 -2.406 3.835
C3 -3.626 -0.793 5.479
C4 -4.163 -1.232 8.263
Cl5 -7.180 0.001 9.120
S6 -0.383 -1.930 5.018
C7 0.096 -1.089 1.858
C8 2.269 -0.038 1.084
C9 2.961 0.493 -1.539
C10 1.628 -0.464 -3.615
C11 2.326 0.127 -6.064
C12 4.407 1.689 -6.536
N13 5.043 2.366 -9.001
C14 5.762 2.636 -4.482
C15 5.046 2.033 -2.033
H16 -7.890 -2.153 0.673
H17 -6.394 0.907 1.460
H18 -5.654 -4.165 4.177
H19 -3.653 1.227 5.079
H20 -2.772 -0.291 9.438
H21 -4.184 -3.242 8.699
H22 -1.405 -1.590 0.558
H23 3.652 0.488 2.503
H24 0.040 -1.715 -3.318
H25 1.266 -0.637 -7.637
H26 6.862 2.864 -9.239
H27 4.480 1.127 -10.329
H28 7.376 3.846 -4.806
H29 6.122 2.784 -0.465

Forces:
C1 0.0164 -0.0500 0.0384
C2 0.0093 0.2025 -0.0600
C3 -0.0104 -0.0314 -0.0024
C4 0.0019 0.0011 0.0015
Cl5 -0.0001 0.0001 -0.0001
S6 0.0010 0.0012 0.0005
C7 -0.0001 -0.0001 0.0003
C8 -0.0002 0.0000 0.0000
C9 -0.0003 -0.0004 0.0002
C10 -0.0001 -0.0001 0.0008
C11 0.0006 0.0005 -0.0008
C12 -0.0002 0.0000 0.0008
N13 -0.0003 -0.0001 -0.0004
C14 -0.0007 -0.0007 -0.0001
C15 0.0003 0.0003 -0.0007
H16 -0.0020 0.0024 -0.0036
H17 0.0036 -0.0023 0.0056
H18 -0.0149 -0.1212 0.0231
H19 -0.0051 -0.0035 -0.0048
H20 0.0003 0.0004 0.0014
H21 0.0002 0.0007 0.0001
H22 -0.0001 0.0001 0.0000
H23 -0.0001 -0.0001 -0.0001
H24 0.0000 0.0000 0.0000
H25 -0.0001 0.0000 -0.0001
H26 0.0002 0.0000 0.0000
H27 0.0001 0.0001 0.0000
H28 0.0004 0.0003 -0.0001
H29 0.0002 0.0001 0.0003

## CC(C)c1cccnc1OC(F)(F)F

Energy above the relaxed shape: 0.0467 hartree

Positions:
C1 1.292 -2.803 -3.004
C2 2.143 -0.393 -1.685
C3 3.762 1.383 -3.341
C4 -0.022 0.792 -0.259
C5 -1.027 2.986 -1.269
C6 -3.071 4.178 -0.014
C7 -4.067 2.898 2.257
N8 -2.895 0.818 3.130
C9 -1.080 -0.248 1.745
O10 0.128 -2.443 2.683
C11 -0.721 -3.378 4.812
F12 -0.564 -2.051 6.853
F13 0.549 -5.540 5.246
F14 -3.319 -4.295 4.649
H15 0.356 -4.184 -1.851
H16 2.810 -3.782 -3.794
H17 0.004 -2.337 -4.714
H18 3.516 -1.054 -0.157
H19 5.377 0.157 -3.838
H20 4.332 2.984 -2.353
H21 2.707 1.847 -4.980
H22 -0.336 3.957 -2.927
H23 -4.045 5.912 -0.631
H24 -5.599 3.700 3.231

Forces:
C1 -0.0354 0.0242 -0.0373
C2 0.0287 -0.0190 0.0407
C3 -0.0126 -0.0596 0.0009
C4 0.0394 0.0185 -0.0813
C5 -0.0428 0.0384 0.0228
C6 -0.0169 -0.0314 0.0309
C7 0.0640 0.0027 -0.0575
N8 -0.0178 -0.0033 -0.0062
C9 -0.0224 -0.0008 0.0662
O10 -0.0114 0.0265 -0.0134
C11 -0.0533 -0.0804 0.0161
F12 0.0005 0.0208 0.0060
F13 0.0031 0.0105 -0.0056
F14 0.0484 0.0281 -0.0018
H15 -0.0089 0.0017 0.0111
H16 0.0312 -0.0128 -0.0138
H17 0.0162 -0.0059 0.0289
H18 -0.0163 0.0065 -0.0154
H19 -0.0037 0.0147 -0.0037
H20 0.0113 0.0277 0.0159
H21 -0.0044 0.0087 -0.0196
H22 0.0070 -0.0080 -0.0001
H23 0.0113 -0.0116 -0.0005
H24 -0.0153 0.0038 0.0166

## CC(=O)[C@@H]1CC[C@H]([C@@H]2CO2)C1=O

Energy above the relaxed shape: 0.0441 hartree

Positions:
C1 3.053 5.119 -1.232
C2 1.005 3.062 -2.057
O3 -1.007 3.566 -2.896
C4 2.031 0.236 -2.097
C5 0.078 -1.385 -3.309
C6 -1.894 -2.075 -1.310
C7 -0.188 -2.373 1.179
C8 -1.450 -1.900 3.645
C9 -4.061 -2.036 3.984
O10 -3.002 0.430 3.732
C11 2.131 -0.469 0.755
O12 3.520 0.097 2.344
H13 3.922 4.422 0.468
H14 4.631 5.319 -2.545
H15 2.215 6.746 -0.937
H16 3.891 0.318 -2.822
H17 -0.804 -0.467 -4.925
H18 1.117 -3.160 -4.059
H19 -3.082 -0.555 -1.071
H20 -3.003 -3.706 -1.730
H21 0.825 -4.229 1.222
H22 -0.156 -2.011 5.186
H23 -5.244 -2.676 2.296
H24 -4.827 -2.517 5.885

Forces:
C1 0.0167 -0.1009 -0.0156
C2 0.0696 0.0055 -0.0063
O3 -0.0269 0.0097 -0.0019
C4 -0.0233 0.0427 0.0395
C5 0.0150 -0.0476 -0.0267
C6 0.0618 -0.0216 0.0265
C7 0.0038 0.0054 -0.0299
C8 0.0388 0.0225 -0.0152
C9 -0.0655 -0.0181 -0.0008
O10 0.0077 -0.0171 -0.0006
C11 -0.0828 -0.0516 -0.0621
O12 0.0552 0.0279 0.0500
H13 0.0023 -0.0013 0.0110
H14 -0.0078 -0.0044 -0.0075
H15 -0.0423 0.0821 0.0134
H16 0.0184 -0.0021 -0.0124
H17 0.0023 0.0004 0.0004
H18 -0.0204 0.0237 0.0114
H19 -0.0281 0.0361 0.0086
H20 -0.0027 -0.0131 -0.0044
H21 -0.0121 0.0083 -0.0013
H22 0.0028 -0.0021 0.0140
H23 0.0141 0.0096 0.0278
H24 0.0034 0.0058 -0.0181

## C=CO[C@@H](/C=C/C(C)=O)CO

Energy above the relaxed shape: 0.0500 hartree

Positions:
C1 -1.197 1.553 -4.597
C2 0.961 2.114 -3.748
O3 1.776 2.455 -1.312
C4 -0.203 2.633 0.486
C5 -0.990 0.119 1.389
C6 -0.103 -2.280 0.740
C7 -1.158 -4.395 1.803
C8 -0.054 -6.810 1.066
O9 -2.839 -4.438 3.366
C10 0.951 4.135 2.650
O11 1.773 6.569 1.852
H12 -1.562 1.365 -6.741
H13 -2.845 1.403 -3.348
H14 2.573 2.135 -5.057
H15 -1.709 3.669 -0.278
H16 -2.650 0.147 2.774
H17 1.372 -2.315 -0.544
H18 -0.262 -7.011 -1.180
H19 2.160 -6.887 1.213
H20 -0.838 -8.404 1.814
H21 2.525 2.945 3.361
H22 -0.375 4.519 4.129
H23 2.949 6.483 0.556

Forces:
C1 -0.1070 -0.0172 -0.0539
C2 0.1051 0.0085 0.0113
O3 -0.0074 0.0032 -0.0140
C4 0.0348 -0.0127 0.0149
C5 -0.0303 -0.0504 0.0164
C6 -0.0129 0.1335 0.0032
C7 -0.0188 -0.0637 0.0385
C8 0.0741 0.0052 -0.0930
O9 -0.0170 0.0127 0.0091
C10 0.0236 0.0034 -0.0101
O11 -0.0294 -0.0004 0.0320
H12 0.0100 0.0024 0.0430
H13 0.0057 -0.0017 -0.0102
H14 -0.0043 0.0053 0.0102
H15 -0.0258 0.0143 -0.0119
H16 0.0252 -0.0015 -0.0189
H17 0.0269 -0.0092 -0.0241
H18 0.0019 0.0048 0.0444
H19 -0.0413 0.0048 0.0037
H20 -0.0226 -0.0371 0.0270
H21 -0.0055 0.0101 0.0009
H22 -0.0081 -0.0036 0.0077
H23 0.0231 -0.0106 -0.0260